Computed forces (±0.009 eV/Å), one bond to hydrogen stretched or pressed. Atoms in the order of the SMILES, hydrogens last

molecule                   bond    relaxed length (Å)  length (Å)  force on H, away from its neighbour (eV/Å)  energy above the relaxed shape (eV)
CN(C)C[C@H](Br)C=O         C7–H18  1.104               1.325       -3.540                                      0.484
CN(C)C/C(O)=C/c1ccc(N)cc1  C1–H15  1.100               1.321       -3.614                                      0.495